## Calculated tautomers (isolated molecules, 298.15 K, ±1.9 kJ/mol)

tautomer A	tautomer B	ΔH (A to B) (kJ/mol)	ΔG (A to B) (kJ/mol)
NC(S)C(O)=NCC1CC1	NC(S)C(=O)NCC1CC1	-60.5	-61.2
N=C(S)C(O)NCC1CC1	NC(S)C(=O)NCC1CC1	-82.0	-84.3
NC(S)=C(O)NCC1CC1	NC(S)C(=O)NCC1CC1	-82.3	-83.0
NC(=S)C(O)NCC1CC1	NC(S)C(=O)NCC1CC1	-35.6	-38.5